Computed deprotonation enthalpies (gas phase, 298.15 K, from a machine-learned potential, ±3 kJ/mol)

**Oc1cccc(C=Nc2cccc3ncncc23)c1**

ion formed: atom | deprotonation enthalpy (kJ/mol)
[O-]c1cccc(C=Nc2cccc3ncncc23)c1: O | 1412

**Oc1cccc(CCl)c1OC(F)(F)F**

[O-]c1cccc(CCl)c1OC(F)(F)F: O | 1406

**Oc1cccc(CNC2CCc3nnsc3N2)c1**

[O-]c1cccc(CNC2CCc3nnsc3N2)c1: O | 1413
Oc1cccc(CNC2CCc3nnsc3[N-]2)c1: N | 1440
Oc1cccc(C[N-]C2CCc3nnsc3N2)c1: N | 1511